Tautomeric equilibria, calculated (isolated molecules, 298.15 K, from a machine-learned potential, ±0.03 eV)

tautomer A	tautomer B	ΔH (A to B) (eV)	ΔG (A to B) (eV)
C=CCC(Cc1ccc(C)cc1)OC(=C)O	C=CCC(Cc1ccc(C)cc1)OC(C)=O	-1.164	-1.195